# Calculated enthalpies of isomers (gas phase, 298.15 K)

## C8H15NOS (±0.9 kJ/mol)

isomer: ΔH relative to the lowest isomer listed (kJ/mol)
CN(C)[C@H]1CCC(=O)[C@H](S)C1: 2
CN(C)[C@H]1CCC(=O)[C@@H](S)C1: 0

## C5H7NO2 (±0.8 kJ/mol)

O=C1NC[C@H]1[C@H]1CO1: 4
O=C1NC[C@H]1[C@@H]1CO1: 0

## C6H13F2NO2 (±2 kJ/mol)

CN(C)COCOCC(F)F: 43
CO[C@](O)(CN(C)C)C(F)F: 0

## C8H13NO (±0.8 kJ/mol)

CC(=O)N/C=C\CC1CC1: 1
CC(=O)N/C=C/CC1CC1: 0